# Reaction enthalpies from bond strengths, computed (gas phase, 298.15 K, bond dissociation enthalpies in kcal/mol, from a machine-learned potential, ±0.6 kcal/mol)

CC(=O)CS(=O)(=O)NCCc1ccccc1 + O -> CC(=O)O + CS(=O)(=O)NCCc1ccccc1: ΔH -9.6 kcal/mol
  broken: C-C in CC(=O)CS(=O)(=O)NCCc1ccccc1 85.4, O-H in O 118.6
  formed: C-O in CC(=O)O 109.3, C-H in CS(=O)(=O)NCCc1ccccc1 104.3